**Proton affinities of CS(=O)(=O)c1cc(C(N)=O)ccn1, calculated (gas phase, 298.15 K, ±2 kJ/mol)**

| ion formed | atom | proton affinity (kJ/mol) |
| --- | --- | --- |
| CS(=O)(=O)c1cc(C(N)=O)cc[nH+]1 | N | 890.3 |
| CS(=O)(=O)c1cc(C(N)=[OH+])ccn1 | O | 837.5 |
| CS(=O)(=[OH+])c1cc(C(N)=O)ccn1 | O | 834.9 |